Proton affinities (calculated, isolated molecules, 298.15 K, ±0.03 eV)

c1c2c(cc3n[nH]nc13)SCCC2

ion formed: atom | proton affinity (eV)
c1c2c(cc3[nH+][nH]nc13)SCCC2: N | 9.221
c1c2c(cc3[nH+][nH]nc13)CCCS2: N | 9.114
c1c2c(cc3n[nH]nc13)[SH+]CCC2: S | 8.778

c1c[nH]c(NC2NC3OCOCC3CS2)c1

c1c[nH]c([NH2+]C2NC3OCOCC3CS2)c1: N | 9.884
c1c[nH]c(NC2[NH2+]C3OCOCC3CS2)c1: N | 9.527
c1c[nH]c(NC2NC3OC[OH+]CC3CS2)c1: O | 8.359

c1c[nH]c(NCc2ccncc2)c1

c1c[nH]c(NCc2cc[nH+]cc2)c1: N | 9.969
c1c[nH]c([NH2+]Cc2ccncc2)c1: N | 9.310

c1cc(CC23CCCC2CSCC3)ncn1

c1cc(CC23CCCC2CSCC3)[nH+]cn1: N | 9.687
c1cc(CC23CCCC2CSCC3)nc[nH+]1: N | 9.475
c1cc(CC23CCCC2C[SH+]CC3)ncn1: S | 9.001

c1cc(CC2CCCCc3nn[nH]c3S2)cs1

c1cc(CC2CCCCc3[nH+]n[nH]c3S2)cs1: N | 9.925
c1cc(CC2CCCCc3n[nH+][nH]c3S2)cs1: N | 9.479
c1cc(CC2CCCCc3nn[nH]c3[SH+]2)cs1: S | 8.434

c1cc(CC2CNCC3CCCC32)[nH]n1

c1cc(CC2C[NH2+]CC3CCCC32)[nH]n1: N | 9.884